## Computed bond lengths and angles of CO[C@H]1C[C@H]2O[C@@](Br)(OC(F)(F)F)[C@H]2[C@@](NN)(C(=O)O)[C@@H]1N (isolated molecules, atoms numbered as in the SMILES, hydrogens last)

bond: length (Å)
C1-O2: 1.412
O2-C3: 1.417
C3-C4: 1.523
C4-C5: 1.518
C5-O6: 1.466
O6-C7: 1.395
C7-Br8: 1.944
C7-O9: 1.403
O9-C10: 1.363
C10-F11: 1.324
C10-F12: 1.324
C10-F13: 1.323
C7-C14: 1.530
C14-C15: 1.527
C15-N16: 1.475
N16-N17: 1.433
C15-C18: 1.546
C18=O19: 1.201
C18-O20: 1.339
C15-C21: 1.540
C21-N22: 1.461
C21-C3: 1.524
C14-C5: 1.541
C1-H23: 1.094
C1-H24: 1.092
C1-H25: 1.086
C3-H26: 1.096
C4-H27: 1.089
C4-H28: 1.090
C5-H29: 1.087
C14-H30: 1.087
N16-H31: 1.015
N17-H32: 1.014
N17-H33: 1.010
O20-H34: 0.976
C21-H35: 1.093
N22-H36: 1.012
N22-H37: 1.012

angle: value (degrees)
C1-O2-C3: 113.3
O2-C3-C4: 110.8
O2-C3-C21: 106.5
C4-C3-C21: 109.7
C3-C4-C5: 111.8
C4-C5-O6: 111.5
C4-C5-C14: 116.2
O6-C5-C14: 89.5
C5-O6-C7: 91.6
O6-C7-Br8: 111.3
O6-C7-O9: 113.8
O6-C7-C14: 92.6
Br8-C7-O9: 111.6
Br8-C7-C14: 116.1